Relaxed molecules, calculated positions (Å). Atoms in the order of the SMILES, hydrogens last

CC(C)CC(=O)/C=C(/O)[N+](=O)[O-]:

atom	x (Å)	y (Å)	z (Å)
C1	-1.94	1.12	2.03
C2	-0.91	1.33	0.93
C3	0.46	1.61	1.52
C4	-0.88	0.11	0.02
C5	-0.09	0.30	-1.25
O6	0.25	1.38	-1.68
C7	0.12	-0.92	-2.11
C8	1.07	-1.84	-1.98
O9	1.26	-2.88	-2.79
N10	2.06	-1.78	-0.89
O11	1.99	-0.86	-0.10
O12	2.89	-2.68	-0.87
H13	-1.99	1.99	2.68
H14	-2.94	0.95	1.62
H15	-1.68	0.26	2.65
H16	-1.21	2.19	0.32
H17	0.43	2.49	2.16
H18	1.20	1.78	0.75
H19	0.80	0.77	2.13
H20	-0.48	-0.76	0.55
H21	-1.89	-0.17	-0.30
H22	-0.53	-1.02	-2.97
H23	2.03	-3.36	-2.45

Bonds of each atom but hydrogen, with their lengths:
C1: C2 1.52, H13 1.09, H14 1.09, H15 1.09
C2: C1 1.52, C3 1.52, C4 1.52, H16 1.10
C3: C2 1.52, H17 1.09, H18 1.08, H19 1.09
C4: C2 1.52, C5 1.51, H20 1.09, H21 1.10
C5: C4 1.51, O6 1.21, C7 1.51
O6: C5 1.21
C7: C5 1.51, C8 1.33, H22 1.08
C8: C7 1.33, O9 1.33, N10 1.47
O9: C8 1.33, H23 0.97
N10: C8 1.47, O11 1.21, O12 1.22
O11: N10 1.21
O12: N10 1.22

C7=C8 E: C5 and O9 on opposite sides

CSC/C=C/C(N)=O:

atom	x (Å)	y (Å)	z (Å)
C1	-1.80	0.56	-1.81
S2	-0.26	0.79	-2.72
C3	0.85	1.15	-1.32
C4	0.99	-0.03	-0.43
C5	0.53	-0.08	0.82
C6	0.69	-1.31	1.64
N7	0.18	-1.22	2.90
O8	1.21	-2.33	1.22
H9	-2.08	1.47	-1.29
H10	-1.72	-0.27	-1.11
H11	-2.56	0.32	-2.55
H12	1.80	1.41	-1.79
H13	0.48	2.02	-0.78
H14	1.46	-0.92	-0.83
H15	0.04	0.78	1.27
H16	-0.14	-0.35	3.28
H17	0.33	-2.00	3.52

Bonds of each atom but hydrogen, with their lengths:
C1: S2 1.80, H9 1.08, H10 1.09, H11 1.09
S2: C1 1.80, C3 1.82
C3: S2 1.82, C4 1.48, H12 1.09, H13 1.09
C4: C3 1.48, C5 1.33, H14 1.08
C5: C4 1.33, C6 1.49, H15 1.09
C6: C5 1.49, N7 1.36, O8 1.22
N7: C6 1.36, H16 1.00, H17 1.01
O8: C6 1.22

C4=C5 E: C3 and C6 on opposite sides

C=CC[C@H](C=C)C[C@H](C=C)N(C)C:

atom	x (Å)	y (Å)	z (Å)
C1	0.68	-1.91	3.39
C2	-0.22	-2.12	2.42
C3	-0.03	-1.70	1.00
C4	-1.11	-0.72	0.51
C5	-2.46	-1.38	0.55
C6	-3.47	-1.01	1.34
C7	-0.83	-0.21	-0.91
C8	0.06	1.03	-0.99
C9	0.12	1.54	-2.41
C10	-0.16	2.79	-2.76
N11	1.38	0.81	-0.38
C12	2.05	2.07	-0.10
C13	2.25	-0.04	-1.17
H14	1.62	-1.42	3.17
H15	0.50	-2.22	4.40
H16	-1.16	-2.61	2.67
H17	-0.06	-2.58	0.35
H18	0.94	-1.23	0.88
H19	-1.13	0.14	1.19
H20	-2.60	-2.21	-0.13
H21	-3.37	-0.18	2.03
H22	-4.42	-1.52	1.31
H23	-0.41	-1.02	-1.52
H24	-1.78	0.06	-1.38
H25	-0.42	1.81	-0.38
H26	0.41	0.82	-3.17
H27	-0.10	3.11	-3.79
H28	-0.46	3.53	-2.03
H29	2.98	1.87	0.42
H30	1.42	2.68	0.56
H31	2.28	2.65	-1.00
H32	1.76	-0.98	-1.40
H33	3.14	-0.27	-0.58
H34	2.59	0.42	-2.11

Bonds of each atom but hydrogen, with their lengths:
C1: C2 1.34, H14 1.08, H15 1.07
C2: C1 1.34, C3 1.49, H16 1.09
C3: C2 1.49, C4 1.54, H17 1.09, H18 1.08
C4: C3 1.54, C5 1.50, C7 1.53, H19 1.10
C5: C4 1.50, C6 1.33, H20 1.08
C6: C5 1.33, H21 1.08, H22 1.08
C7: C4 1.53, C8 1.53, H23 1.10, H24 1.09
C8: C7 1.53, C9 1.51, N11 1.47, H25 1.10
C9: C8 1.51, C10 1.33, H26 1.09
C10: C9 1.33, H27 1.08, H28 1.08
N11: C8 1.47, C12 1.45, C13 1.45
C12: N11 1.45, H29 1.08, H30 1.10, H31 1.10
C13: N11 1.45, H32 1.08, H33 1.09, H34 1.10

C4 [C@H]: H19, C5, C7 anticlockwise seen from C3
C8 [C@H]: H25, C9, N11 anticlockwise seen from C7

COCC(=O)/C=C(/O)Cl:

atom	x (Å)	y (Å)	z (Å)
C1	-2.42	0.19	-1.52
O2	-1.18	-0.05	-0.89
C3	-0.91	0.92	0.08
C4	0.42	0.69	0.77
O5	0.79	1.51	1.59
C6	1.15	-0.53	0.40
C7	2.33	-0.90	0.91
O8	2.92	-2.05	0.51
Cl9	3.23	-0.04	2.09
H10	-2.43	1.16	-2.02
H11	-2.56	-0.60	-2.26
H12	-3.24	0.15	-0.80
H13	-1.68	0.93	0.86
H14	-0.87	1.93	-0.36
H15	0.71	-1.18	-0.33
H16	3.75	-2.15	0.98

Bonds of each atom but hydrogen, with their lengths:
C1: O2 1.41, H10 1.09, H11 1.09, H12 1.09
O2: C1 1.41, C3 1.40
C3: O2 1.40, C4 1.52, H13 1.10, H14 1.10
C4: C3 1.52, O5 1.22, C6 1.47
O5: C4 1.22
C6: C4 1.47, C7 1.34, H15 1.07
C7: C6 1.34, O8 1.35, Cl9 1.72
O8: C7 1.35, H16 0.96
Cl9: C7 1.72

C6=C7 Z: C4 and Cl9 on the same side